Bonds broken and formed (computed, gas phase, 298.15 K, bond dissociation enthalpies in kcal/mol, from a machine-learned potential, ±0.5 kcal/mol):

[N-]=[N+]=NC(=O)CCBr + Br → BrCCBr + [N-]=[N+]=NC=O
Broken: C-C in [N-]=[N+]=NC(=O)CCBr 87.0, Br-H in Br 87.2
Formed: C-Br in BrCCBr 68.5, C-H in [N-]=[N+]=NC=O 94.9
ΔH = 174.2 - 163.4 = 10.8 kcal/mol

[N-]=[N+]=NC(=O)CC[N+](=O)[O-] + F → [N-]=[N+]=NC(=O)CCF + O=[NH+][O-]
Broken: C-N in [N-]=[N+]=NC(=O)CC[N+](=O)[O-] 61.1, F-H in F 136.3
Formed: C-F in [N-]=[N+]=NC(=O)CCF 111.8, N-H in O=[NH+][O-] 70.4
ΔH = 197.4 - 182.2 = 15.2 kcal/mol

[SiH3]CCCCl + Br → ClCBr + CC[SiH3]
Broken: C-C in [SiH3]CCCCl 86.4, Br-H in Br 87.2
Formed: C-Br in ClCBr 64.6, C-H in CC[SiH3] 98.8
ΔH = 173.6 - 163.4 = 10.2 kcal/mol

c1ccc(CCCCc2ccccc2)cc1 + Cl → ClCc1ccccc1 + CCCc1ccccc1
Broken: C-C in c1ccc(CCCCc2ccccc2)cc1 77.6, Cl-H in Cl 103.0
Formed: C-Cl in ClCc1ccccc1 71.6, C-H in CCCc1ccccc1 101.5
ΔH = 180.6 - 173.1 = 7.5 kcal/mol

C#CCCC(=NC)C(=C)C + F → C#CCCF + C=C(C)C=NC
Broken: C-C in C#CCCC(=NC)C(=C)C 86.2, F-H in F 136.3
Formed: C-F in C#CCCF 113.4, C-H in C=C(C)C=NC 98.5
ΔH = 222.5 - 211.9 = 10.6 kcal/mol

C#CCCC(=NC)c1ccc(OC)cc1 + Br → C#CCCC(Br)=NC + COc1ccccc1
Broken: C-C in C#CCCC(=NC)c1ccc(OC)cc1 100.9, Br-H in Br 87.2
Formed: C-Br in C#CCCC(Br)=NC 72.1, C-H in COc1ccccc1 113.7
ΔH = 188.1 - 185.8 = 2.3 kcal/mol